Geometry (computed, gas phase, Å, at the energy minimum)

20
C8H10O2
H -1.953 0.541 -0.095
H 3.114 -0.148 1.100
C -1.473 -1.936 -0.268
C 2.089 0.063 1.366
H -0.478 2.370 -1.118
C -0.591 1.375 -1.528
H -0.528 0.143 -3.228
C 1.522 0.417 3.908
H -2.493 -1.691 0.034
H -0.857 -2.066 0.621
C -0.968 0.330 -0.523
C -0.411 1.138 -2.824
C 1.188 0.126 0.377
H 1.462 -0.038 -0.656
H -1.477 -2.852 -0.851
H -0.148 1.938 -3.499
O -0.117 0.390 0.625
C 1.770 0.257 2.736
O -0.946 -0.922 -1.112
H 1.297 0.564 4.934
SMILES: C#C/C=C\O[C@@H](C=C)OC

20
C8H7F3O2
H 0.562 5.303 1.572
C -1.246 -1.365 -2.099
O -1.054 -1.037 -0.806
C 0.258 -1.255 -0.295
C 0.824 4.377 1.123
C 0.705 1.012 0.074
H 2.419 2.044 -0.544
H -1.937 -1.807 1.292
O 1.083 -0.146 -0.540
H -0.983 -2.049 2.860
H 1.101 -1.583 1.681
F -2.496 -1.078 -2.408
C 0.150 -1.569 1.165
F -1.046 -2.669 -2.315
F -0.439 -0.707 -2.926
H -0.243 1.004 0.595
C -0.987 -1.822 1.805
C 1.484 2.095 -0.002
C 1.114 3.323 0.610
H 0.731 -2.070 -0.840
SMILES: C#C/C=C/O[C@@H](C=C)OC(F)(F)F

20
C8H7F3O2
F -1.005 -2.306 -1.164
F -2.812 -1.978 -0.060
H -1.089 -0.962 1.254
C 2.487 0.425 -0.745
O -1.569 -0.218 -0.609
C -1.006 1.183 1.217
C 1.173 0.491 -0.503
H 2.909 1.155 -1.419
O 0.563 -0.406 0.318
H -2.042 2.997 1.370
C 3.348 -0.549 -0.171
H 4.756 -2.084 0.728
F -2.669 -1.313 -2.104
C -1.998 -1.443 -0.975
H -0.321 1.397 2.027
C 4.101 -1.364 0.305
C -0.793 -0.157 0.584
C -1.946 2.052 0.857
H 0.543 1.242 -0.959
H -2.629 1.839 0.049
SMILES: C#C/C=C\O[C@@H](C=C)OC(F)(F)F